Enthalpies of homolysis, computed (isolated molecules, 298.15 K, ±0.02 eV)

CSc1cnc(SC)o1

bond: radicals formed; enthalpy of homolysis (eV)
- C-H: CSc1[c]nc(SC)o1 + [H]; 5.171
- C-H: [CH2]Sc1ncc(SC)o1 + [H]; 4.239
- C-H: [CH2]Sc1cnc(SC)o1 + [H]; 4.168
- C-S: C[S] + CSc1nc[c]o1; 4.155
- C-S: CSc1cn[c]o1 + C[S]; 4.051
- C-S: CSc1cnc([S])o1 + [CH3]; 2.860
- C-S: [CH3] + CSc1ncc([S])o1; 2.577

[N-]=[N+]=Cc1ccccc1

- C-H: [N-]=[N+]=Cc1cc[c]cc1 + [H]; 4.915
- C-H: [N-]=[N+]=Cc1[c]cccc1 + [H]; 4.902
- C-H: [N-]=[N+]=Cc1c[c]ccc1 + [H]; 4.881
- C-C: [CH]=[N+]=[N-] + [c]1ccccc1; 4.507
- C-H: [N-]=[N+]=[C]c1ccccc1 + [H]; 4.076